Electron affinities of radicals, computed (isolated molecules, 298.15 K, ±0.6 kcal/mol)

radical: anion; electron affinity (kcal/mol)
CC[N]S(=O)(=O)c1cccc(C(=O)O)c1: CC[N-]S(=O)(=O)c1cccc(C(=O)O)c1; 76.2
CCNS(=O)(=O)c1cccc(C([O])=O)c1: CCNS(=O)(=O)c1cccc(C(=O)[O-])c1; 93.6
COC(=O)[C]1C=CCCC1C(C)(C)C: COC(=O)[C-]1C=CCCC1C(C)(C)C; 38.5
[CH2]S(=O)(=O)COc1cccc(C(=O)O)c1: [CH2-]S(=O)(=O)COc1cccc(C(=O)O)c1; 62.0
CS(=O)(=O)[CH]Oc1cccc(C(=O)O)c1: CS(=O)(=O)[CH-]Oc1cccc(C(=O)O)c1; 55.7
CS(=O)(=O)COc1cccc(C([O])=O)c1: CS(=O)(=O)COc1cccc(C(=O)[O-])c1; 89.7
[CH2]C(=O)ON1CCN(N)CC1: [CH2-]C(=O)ON1CCN(N)CC1; 42.9
CC(=O)ON1CCN([NH])CC1: CC(=O)ON1CCN([NH-])CC1; 12.3
CP(C)c1csc([NH])c1: CP(C)c1csc([NH-])c1; 39.3
O=C([N]CC1CC1)OCS: O=C([N-]CC1CC1)OCS; 68.5
O=C(NCC1CC1)OC[S]: O=C(NCC1CC1)OC[S-]; 55.3
CC(C)C1=C[N]c2cc(CO)ccc21: CC(C)c1c[n-]c2cc(CO)ccc12; 58.6
CC(C)c1c[nH]c2cc(C[O])ccc12: CC(C)c1c[nH]c2cc(C[O-])ccc12; 48.2
[CH2]C(=O)Oc1cc(C(F)(F)F)ccn1: [CH2-]C(=O)Oc1cc(C(F)(F)F)ccn1; 59.3
CN(C)c1nc(C[NH])co1: CN(C)c1nc(C[NH-])co1; 21.0
[C]#CCCc1cccc(CC)c1: [C-]#CCCc1cccc(CC)c1; 69.8
[CH2]S(=O)C1=CC(=O)C=CC1=O: [CH2-]S(=O)C1=CC(=O)C=CC1=O; 56.9